Reaction enthalpies from bond strengths, calculated (isolated molecules, 298.15 K, bond dissociation enthalpies in kcal/mol, from a machine-learned potential, ±0.5 kcal/mol)

[N-]=[N+]=NCCCN + chloromethane, CCl -> CC(CCN)N=[N+]=[N-] + hydrogen chloride, Cl; broken C-H in [N-]=[N+]=NCCCN 91.3, C-Cl in chloromethane, CCl 83.6; formed C-C in CC(CCN)N=[N+]=[N-] 82.6, H-Cl in hydrogen chloride, Cl 103.0; ΔH 174.9 - 185.6 = -10.7 kcal/mol

C=CC(=O)CC(C)=O + hydrogen chloride, Cl -> C=CC(=O)Cl + acetone, CC(C)=O; broken C-C in C=CC(=O)CC(C)=O 77.5, Cl-H in hydrogen chloride, Cl 103.0; formed C-Cl in C=CC(=O)Cl 83.6, C-H in acetone, CC(C)=O 96.4; ΔH 180.5 - 180.0 = 0.5 kcal/mol

NCC1CCN(Br)C1 + water, O -> NCO + BrN1CCCC1; broken C-C in NCC1CCN(Br)C1 80.6, O-H in water, O 118.6; formed C-O in NCO 92.4, C-H in BrN1CCCC1 98.0; ΔH 199.2 - 190.4 = 8.8 kcal/mol

CC(=O)NCC=CS + hydrogen peroxide, OO -> CC(=O)NC(O)C=CS + water, O; broken C-H in CC(=O)NCC=CS 79.7, O-O in hydrogen peroxide, OO 50.1; formed C-O in CC(=O)NC(O)C=CS 79.9, H-O in water, O 118.6; ΔH 129.8 - 198.5 = -68.7 kcal/mol

CC(S)CCO + ammonia, N -> ethanolamine, NCCO + CCS; broken C-C in CC(S)CCO 84.2, N-H in ammonia, N 107.2; formed C-N in ethanolamine, NCCO 88.1, C-H in CCS 93.7; ΔH 191.4 - 181.8 = 9.6 kcal/mol